Computed bond dissociation enthalpies (gas phase, 298.15 K, from a machine-learned potential, ±0.02 eV)

**O=CC=CC(O)[SiH3]**

| bond | radicals formed | bond dissociation enthalpy (eV) |
| --- | --- | --- |
| C-Si | O=CC=C[CH]O + [SiH3] | 2.223 |
| C-H | O=CC=C[C](O)[SiH3] + hydrogen atom ([H]) | 2.916 |
| C-O | O=CC=C[CH][SiH3] + hydroxyl radical ([OH]) | 3.235 |
| C-H | O=[C]C=CC(O)[SiH3] + hydrogen atom ([H]) | 3.918 |
| Si-H | O=CC=CC(O)[SiH2] + hydrogen atom ([H]) | 3.998 |
| C-C | [CH]=CC=O + O[CH][SiH3] | 4.092 |
| O-H | [O]C([SiH3])C=CC=O + hydrogen atom ([H]) | 4.194 |
| C-C | formyl radical ([CH]=O) + [CH]=CC(O)[SiH3] | 4.278 |
| C-H | O=CC=[C]C(O)[SiH3] + hydrogen atom ([H]) | 4.652 |
| C-H | O=C[C]=CC(O)[SiH3] + hydrogen atom ([H]) | 4.806 |

**O=CC=CC(O)c1ccc(Cl)cc1**

| bond | radicals formed | bond dissociation enthalpy (eV) |
| --- | --- | --- |
| C-H | O=CC=C[C](O)c1ccc(Cl)cc1 + hydrogen atom ([H]) | 2.740 |
| C-C | O=CC=C[CH]O + Clc1cc[c]cc1 | 3.126 |
| C-O | O=CC=C[CH]c1ccc(Cl)cc1 + hydroxyl radical ([OH]) | 3.151 |
| C-C | [CH]=CC=O + O[CH]c1ccc(Cl)cc1 | 3.753 |
| C-H | O=[C]C=CC(O)c1ccc(Cl)cc1 + hydrogen atom ([H]) | 3.923 |
| C-Cl | O=CC=CC(O)c1cc[c]cc1 + chlorine atom ([Cl]) | 4.200 |
| C-C | formyl radical ([CH]=O) + [CH]=CC(O)c1ccc(Cl)cc1 | 4.229 |
| O-H | [O]C(C=CC=O)c1ccc(Cl)cc1 + hydrogen atom ([H]) | 4.666 |
| C-H | O=CC=[C]C(O)c1ccc(Cl)cc1 + hydrogen atom ([H]) | 4.739 |
| C-H | O=C[C]=CC(O)c1ccc(Cl)cc1 + hydrogen atom ([H]) | 4.809 |
| C-H | O=CC=CC(O)c1[c]cc(Cl)cc1 + hydrogen atom ([H]) | 4.902 |
| C-H | O=CC=CC(O)c1c[c]c(Cl)cc1 + hydrogen atom ([H]) | 4.971 |

**O=CC=CC(O)c1ccc(F)cc1**

| bond | radicals formed | bond dissociation enthalpy (eV) |
| --- | --- | --- |
| C-H | O=CC=C[C](O)c1ccc(F)cc1 + hydrogen atom ([H]) | 2.741 |
| C-C | O=CC=C[CH]O + Fc1cc[c]cc1 | 3.137 |
| C-O | O=CC=C[CH]c1ccc(F)cc1 + hydroxyl radical ([OH]) | 3.160 |
| C-C | [CH]=CC=O + O[CH]c1ccc(F)cc1 | 3.788 |
| C-H | O=[C]C=CC(O)c1ccc(F)cc1 + hydrogen atom ([H]) | 3.922 |
| C-C | formyl radical ([CH]=O) + [CH]=CC(O)c1ccc(F)cc1 | 4.240 |
| O-H | [O]C(C=CC=O)c1ccc(F)cc1 + hydrogen atom ([H]) | 4.661 |
| C-H | O=CC=[C]C(O)c1ccc(F)cc1 + hydrogen atom ([H]) | 4.746 |
| C-H | O=C[C]=CC(O)c1ccc(F)cc1 + hydrogen atom ([H]) | 4.780 |
| C-H | O=CC=CC(O)c1[c]cc(F)cc1 + hydrogen atom ([H]) | 4.906 |
| C-H | O=CC=CC(O)c1c[c]c(F)cc1 + hydrogen atom ([H]) | 5.006 |
| C-F | O=CC=CC(O)c1cc[c]cc1 + fluorine atom ([F]) | 5.486 |

**O=[N+]([O-])C=CC(O)Cc1ccccc1**

| bond | radicals formed | bond dissociation enthalpy (eV) |
| --- | --- | --- |
| C-C | O=[N+]([O-])C=C[CH]O + benzyl radical ([CH2]c1ccccc1) | 2.327 |
| C-N | O=[N+][O-] + [CH]=CC(O)Cc1ccccc1 | 3.169 |
| C-H | O=[N+]([O-])C=C[C](O)Cc1ccccc1 + hydrogen atom ([H]) | 3.297 |
| C-O | O=[N+]([O-])C=C[CH]Cc1ccccc1 + hydroxyl radical ([OH]) | 3.538 |
| C-H | O=[N+]([O-])C=CC(O)[CH]c1ccccc1 + hydrogen atom ([H]) | 3.941 |
| C-C | [CH]=C[N+](=O)[O-] + O[CH]Cc1ccccc1 | 4.421 |
| C-C | [CH2]C(O)C=C[N+](=O)[O-] + phenyl radical ([c]1ccccc1) | 4.570 |
| O-H | [O]C(C=C[N+](=O)[O-])Cc1ccccc1 + hydrogen atom ([H]) | 4.695 |
| C-H | O=[N+]([O-])C=[C]C(O)Cc1ccccc1 + hydrogen atom ([H]) | 4.797 |
| C-H | O=[N+]([O-])C=CC(O)Cc1[c]cccc1 + hydrogen atom ([H]) | 4.884 |
| C-H | O=[N+]([O-])C=CC(O)Cc1c[c]ccc1 + hydrogen atom ([H]) | 4.893 |
| C-H | O=[N+]([O-])C=CC(O)Cc1cc[c]cc1 + hydrogen atom ([H]) | 4.908 |
| C-H | O=[N+]([O-])[C]=CC(O)Cc1ccccc1 + hydrogen atom ([H]) | 5.098 |